**Conformers (computed, isolated molecules, atoms numbered as in the SMILES, hydrogens last, from a machine-learned potential, ±0.1 kcal/mol)**

C=Cc1csc(C(=O)O)n1

conformer: shape, energy above the lowest (kcal/mol)
1: C1-C2-C3-C4 180°; S5-C6-C7-O8 -1°; C6-C7-O9-H15 0°; hydrogen bond O9-H···N10 2.11 Å, 0.00
2: C1-C2-C3-C4 0°; S5-C6-C7-O8 0°; C6-C7-O9-H15 0°; hydrogen bond O9-H···N10 2.12 Å, 1.15
3: C1-C2-C3-C4 -180°; S5-C6-C7-O8 0°; C6-C7-O9-H15 -180°, 1.87
4: C1-C2-C3-C4 179°; S5-C6-C7-O8 -180°; C6-C7-O9-H15 -180°, 2.87
5: C1-C2-C3-C4 -1°; S5-C6-C7-O8 0°; C6-C7-O9-H15 180°, 3.13

O=C(O[C@@H]1CNS[C@H]1Cl)c1ccccc1

1: O1-C2-O3-C4 -1°; C2-O3-C4-C5 -168°; O1-C2-C10-C11 178°, 0.00
2: O1-C2-O3-C4 -1°; C2-O3-C4-C5 -166°; O1-C2-C10-C11 3°, 0.12
3: O1-C2-O3-C4 0°; C2-O3-C4-C5 -74°; O1-C2-C10-C11 176°, 0.16